Vibrations, computed (isolated molecules, harmonic)

C[S@](=O)[C@H]1NC(=O)[C@H]1c1ccccc1, C10H11NO2S

Vibrational wavenumbers, cm⁻¹: 44, 48, 61, 77, 119, 159, 202, 223, 258, 285, 318, 369, 410, 420, 429, 489, 521, 587, 627, 688, 701, 709, 720, 755, 806, 860, 882, 923, 942, 955, 970, 989, 994, 1009, 1020, 1036, 1054, 1103, 1105, 1143, 1173, 1176, 1205, 1218, 1258, 1301, 1314, 1332, 1348, 1370, 1376, 1456, 1472, 1489, 1536, 1632, 1654, 1864, 3040, 3063, 3091, 3147, 3157, 3170, 3184, 3191, 3201, 3211, 3615
Zero-point energy: 509.9 kJ/mol
Entropy at 298.15 K (vibrations below 60 cm^-1 counted as 60): 480.4 J/(mol K)
Rotational constants (GHz): 0.870, 0.526, 0.397

C[S@](=O)[C@H]1NC(=O)[C@@H]1c1ccccc1, C10H11NO2S

Vibrational wavenumbers, cm⁻¹: 21, 40, 56, 82, 95, 153, 204, 228, 251, 276, 292, 368, 387, 409, 447, 482, 535, 563, 627, 695, 696, 709, 720, 757, 826, 858, 884, 919, 947, 952, 977, 988, 1008, 1010, 1020, 1044, 1055, 1102, 1115, 1140, 1175, 1186, 1203, 1212, 1232, 1304, 1312, 1333, 1349, 1372, 1383, 1450, 1474, 1490, 1536, 1634, 1655, 1868, 3040, 3067, 3074, 3143, 3161, 3170, 3170, 3189, 3200, 3211, 3620
Zero-point energy: 509.3 kJ/mol
Entropy at 298.15 K (vibrations below 60 cm^-1 counted as 60): 484.5 J/(mol K)
Rotational constants (GHz): 1.008, 0.406, 0.329

C[S@](=O)[C@@H]1NC(=O)[C@H]1c1ccccc1, C10H11NO2S

Vibrational wavenumbers, cm⁻¹: 25, 39, 62, 86, 110, 162, 203, 214, 249, 267, 325, 357, 398, 410, 459, 481, 536, 557, 627, 675, 697, 709, 712, 755, 809, 860, 878, 922, 950, 956, 971, 989, 1008, 1008, 1020, 1045, 1054, 1101, 1122, 1140, 1174, 1200, 1201, 1206, 1234, 1304, 1310, 1335, 1349, 1372, 1383, 1453, 1473, 1489, 1536, 1633, 1655, 1872, 3042, 3065, 3086, 3146, 3161, 3164, 3174, 3189, 3199, 3210, 3616
Zero-point energy: 509.5 kJ/mol
Entropy at 298.15 K (vibrations below 60 cm^-1 counted as 60): 481.8 J/(mol K)
Rotational constants (GHz): 1.000, 0.428, 0.349

C[S@](=O)[C@@H]1NC(=O)[C@@H]1c1ccccc1, C10H11NO2S

Vibrational wavenumbers, cm⁻¹: 40, 54, 64, 69, 131, 175, 202, 236, 251, 283, 341, 375, 410, 413, 472, 488, 523, 576, 626, 659, 698, 713, 717, 752, 797, 868, 882, 940, 948, 958, 964, 997, 997, 1014, 1019, 1035, 1055, 1095, 1102, 1150, 1175, 1182, 1205, 1232, 1275, 1311, 1319, 1336, 1344, 1365, 1374, 1457, 1467, 1483, 1536, 1629, 1654, 1853, 3052, 3064, 3080, 3157, 3167, 3172, 3186, 3194, 3202, 3210, 3618
Zero-point energy: 510.7 kJ/mol
Entropy at 298.15 K (vibrations below 60 cm^-1 counted as 60): 478.1 J/(mol K)
Rotational constants (GHz): 0.944, 0.520, 0.396

CSCC(=O)N(C)CC(=O)O, C6H11NO3S

Vibrational wavenumbers, cm⁻¹: 39, 56, 72, 78, 112, 138, 151, 176, 186, 274, 323, 332, 386, 417, 489, 516, 575, 645, 658, 679, 730, 786, 812, 876, 899, 968, 988, 1019, 1057, 1127, 1149, 1171, 1197, 1256, 1258, 1328, 1344, 1366, 1427, 1440, 1446, 1467, 1472, 1486, 1491, 1499, 1532, 1716, 1826, 3042, 3051, 3078, 3078, 3109, 3140, 3140, 3147, 3157, 3172, 3775
Zero-point energy: 462.5 kJ/mol
Entropy at 298.15 K (vibrations below 60 cm^-1 counted as 60): 473.5 J/(mol K)
Rotational constants (GHz): 1.533, 0.636, 0.586

O=C(/C=C(\O)c1ccc(Cl)cc1)CC(F)(F)F, C11H8ClF3O2

Vibrational wavenumbers, cm⁻¹: 18, 27, 48, 62, 68, 116, 150, 170, 228, 245, 289, 306, 330, 353, 412, 428, 447, 484, 509, 537, 542, 584, 631, 639, 682, 724, 742, 761, 798, 841, 860, 869, 873, 933, 954, 973, 979, 992, 1034, 1085, 1106, 1123, 1130, 1186, 1202, 1227, 1284, 1296, 1308, 1328, 1330, 1376, 1395, 1432, 1470, 1478, 1531, 1613, 1642, 1651, 1683, 3086, 3148, 3158, 3201, 3210, 3218, 3225, 3252
Zero-point energy: 454.7 kJ/mol
Entropy at 298.15 K (vibrations below 60 cm^-1 counted as 60): 524.5 J/(mol K)
Rotational constants (GHz): 0.995, 0.152, 0.136